Computed positions (Å), relaxed molecules. Atoms in the order of the SMILES, hydrogens last

Positions:
C1 -1.997 0.555 3.226
P2 -2.642 0.691 1.509
C3 -3.904 -0.646 1.586
C4 -1.331 -0.219 0.643
C5 -0.734 0.268 -0.450
C6 0.352 -0.430 -1.221
C7 -0.213 -0.827 -2.570
O8 0.151 -0.364 -3.623
C9 1.592 0.429 -1.355
C10 2.874 -0.202 -1.942
C11 3.686 0.612 -0.912
C12 2.394 0.756 -0.076
H13 -1.123 1.194 3.338
H14 -1.724 -0.471 3.480
H15 -2.761 0.900 3.923
H16 -4.312 -0.817 0.591
H17 -4.719 -0.332 2.238
H18 -3.487 -1.580 1.967
H19 -1.022 -1.190 1.030
H20 -1.039 1.237 -0.832
H21 0.597 -1.362 -0.698
H22 -1.024 -1.577 -2.534
H23 1.350 1.342 -1.899
H24 3.070 -0.050 -3.001
H25 2.915 -1.270 -1.720
H26 3.997 1.570 -1.324
H27 4.542 0.133 -0.443
H28 2.202 1.704 0.422
H29 2.303 -0.052 0.651

Bonds of each atom but hydrogen, with their lengths:
C1: P2 1.839, H13 1.088, H14 1.092, H15 1.090
P2: C1 1.839, C3 1.840, C4 1.816
C3: P2 1.840, H16 1.089, H17 1.090, H18 1.092
C4: P2 1.816, C5 1.337, H19 1.090
C5: C4 1.337, C6 1.504, H20 1.085
C6: C5 1.504, C7 1.515, C9 1.514, H21 1.096
C7: C6 1.515, O8 1.207, H22 1.105
O8: C7 1.207
C9: C6 1.514, C10 1.545, C12 1.545, H23 1.090
C10: C9 1.545, C11 1.544, H24 1.088, H25 1.092
C11: C10 1.544, C12 1.546, H26 1.088, H27 1.087
C12: C9 1.545, C11 1.546, H28 1.088, H29 1.091

Double bonds: C4=C5, C7=O8

SMILES: CP(C)/C=C/[C@@H](C=O)C1CCC1

---

Positions:
N1 -4.163 2.850 -0.167
C2 -3.181 2.243 -0.255
C3 -1.982 1.470 -0.353
C4 -0.911 1.925 -1.009
C5 0.368 1.158 -1.178
C6 1.577 2.042 -0.904
O7 1.507 3.189 -0.543
C8 0.463 -0.098 -0.348
C9 0.313 -1.355 -0.932
C10 0.378 -2.507 -0.162
C11 0.600 -2.405 1.212
C12 0.669 -3.592 2.014
N13 0.725 -4.552 2.660
C14 0.755 -1.152 1.809
C15 0.684 -0.008 1.029
H16 -1.991 0.502 0.131
H17 -0.941 2.906 -1.464
H18 0.458 0.870 -2.234
H19 2.550 1.547 -1.058
H20 0.140 -1.432 -1.997
H21 0.259 -3.481 -0.614
H22 0.928 -1.083 2.872
H23 0.793 0.963 1.493

Bonds of each atom but hydrogen, with their lengths:
N1: C2 1.158
C2: N1 1.158, C3 1.430
C3: C2 1.430, C4 1.336, H16 1.082
C4: C3 1.336, C5 1.501, H17 1.082
C5: C4 1.501, C6 1.523, C8 1.508, H18 1.098
C6: C5 1.523, O7 1.205, H19 1.102
O7: C6 1.205
C8: C5 1.508, C9 1.394, C15 1.398
C9: C8 1.394, C10 1.387, H20 1.082
C10: C9 1.387, C11 1.396, H21 1.080
C11: C10 1.396, C12 1.434, C14 1.397
C12: C11 1.434, N13 1.158
N13: C12 1.158
C14: C11 1.397, C15 1.386, H22 1.079
C15: C8 1.398, C14 1.386, H23 1.082

Double bonds: C3=C4, C6=O7
Triple bonds: N1#C2, C12#N13
Aromatic bonds: C8:C9, C8:C15, C9:C10, C10:C11, C11:C14, C14:C15

SMILES: N#C/C=C/[C@@H](C=O)c1ccc(C#N)cc1

---

Positions:
C1 -1.900 0.671 -2.672
C2 -1.464 0.065 -1.375
O3 -1.533 -1.101 -1.082
O4 -0.960 1.004 -0.546
C5 -0.498 0.509 0.718
C6 0.871 -0.117 0.603
N7 1.833 0.945 0.245
O8 2.878 0.526 -0.205
B9 1.402 -0.879 1.925
O10 0.581 -1.246 2.939
O11 2.703 -1.208 2.041
H12 -2.604 1.478 -2.484
H13 -1.037 1.098 -3.179
H14 -2.355 -0.092 -3.292
H15 -0.465 1.384 1.362
H16 -1.225 -0.209 1.093
H17 0.887 -0.874 -0.189
H18 -0.338 -1.015 2.818
H19 3.226 -0.939 1.280

Bonds of each atom but hydrogen, with their lengths:
C1: C2 1.497, H12 1.087, H13 1.088, H14 1.083
C2: C1 1.497, O3 1.204, O4 1.350
O3: C2 1.204
O4: C2 1.350, C5 1.434
C5: O4 1.434, C6 1.510, H15 1.087, H16 1.088
C6: C5 1.510, N7 1.477, B9 1.616, H17 1.096
N7: C6 1.477, O8 1.212
O8: N7 1.212
B9: C6 1.616, O10 1.355, O11 1.347
O10: B9 1.355, H18 0.955
O11: B9 1.347, H19 0.962

Double bonds: C2=O3, N7=O8

SMILES: CC(=O)OC[C@@H](N=O)B(O)O

---

Positions:
C1 1.187 -2.506 -0.393
C2 1.304 -1.005 -0.641
C3 2.450 -0.428 0.185
C4 -0.036 -0.286 -0.426
C5 -0.531 -0.307 1.021
C6 -1.903 0.352 1.147
C7 -1.878 1.782 0.617
C8 -1.379 1.817 -0.823
C9 -0.010 1.154 -0.940
H10 1.004 -2.719 0.661
H11 2.107 -3.017 -0.674
H12 0.369 -2.939 -0.970
H13 1.558 -0.867 -1.699
H14 2.598 0.634 -0.002
H15 2.272 -0.563 1.252
H16 3.383 -0.939 -0.057
H17 -0.778 -0.827 -1.029
H18 -0.578 -1.331 1.395
H19 0.179 0.233 1.654
H20 -2.634 -0.229 0.579
H21 -2.229 0.340 2.189
H22 -1.210 2.382 1.242
H23 -2.870 2.231 0.689
H24 -2.091 1.289 -1.464
H25 -1.331 2.847 -1.182
H26 0.712 1.733 -0.356
H27 0.334 1.170 -1.977

Bonds of each atom but hydrogen, with their lengths:
C1: C2 1.526, H10 1.091, H11 1.089, H12 1.091
C2: C1 1.526, C3 1.526, C4 1.536, H13 1.097
C3: C2 1.526, H14 1.088, H15 1.090, H16 1.091
C4: C2 1.536, C5 1.529, C9 1.529, H17 1.099
C5: C4 1.529, C6 1.527, H18 1.091, H19 1.094
C6: C5 1.527, C7 1.525, H20 1.093, H21 1.092
C7: C6 1.525, C8 1.524, H22 1.094, H23 1.091
C8: C7 1.524, C9 1.526, H24 1.094, H25 1.092
C9: C4 1.529, C8 1.526, H26 1.094, H27 1.093

SMILES: CC(C)C1CCCCC1

---

Positions:
C1 1.995 3.069 0.267
C2 1.152 1.941 0.831
C3 0.920 0.842 -0.171
O4 1.342 0.822 -1.298
O5 0.163 -0.137 0.362
C6 -0.197 -1.212 -0.529
C7 0.906 -2.247 -0.564
C8 -1.491 -1.766 0.023
C9 -2.616 -0.771 -0.056
O10 -2.650 0.197 -0.766
O11 -3.632 -1.109 0.765
H12 1.514 3.511 -0.602
H13 2.139 3.845 1.016
H14 2.970 2.705 -0.047
H15 1.617 1.490 1.708
H16 0.173 2.294 1.158
H17 -0.359 -0.787 -1.517
H18 0.630 -3.065 -1.228
H19 1.079 -2.652 0.433
H20 1.826 -1.801 -0.932
H21 -1.792 -2.646 -0.548
H22 -1.366 -2.083 1.058
H23 -4.318 -0.443 0.634

Bonds of each atom but hydrogen, with their lengths:
C1: C2 1.517, H12 1.087, H13 1.088, H14 1.087
C2: C1 1.517, C3 1.505, H15 1.090, H16 1.091
C3: C2 1.505, O4 1.204, O5 1.347
O4: C3 1.204
O5: C3 1.347, C6 1.442
C6: O5 1.442, C7 1.513, C8 1.512, H17 1.088
C7: C6 1.513, H18 1.089, H19 1.090, H20 1.087
C8: C6 1.512, C9 1.504, H21 1.091, H22 1.090
C9: C8 1.504, O10 1.201, O11 1.349
O10: C9 1.201
O11: C9 1.349, H23 0.965

Double bonds: C3=O4, C9=O10

SMILES: CCC(=O)O[C@@H](C)CC(=O)O

---

Positions:
O1 -2.957 -0.891 0.808
N2 -1.712 -0.569 1.351
C3 -0.956 -0.003 0.487
C4 0.391 0.401 0.986
O5 1.366 -0.412 0.303
C6 2.637 -0.039 0.498
F7 2.984 -0.065 1.790
F8 2.884 1.199 0.061
F9 3.417 -0.876 -0.161
C10 -1.367 0.313 -0.903
C11 -0.584 -0.145 -2.058
O12 -0.497 1.204 -1.602
H13 -3.419 -1.266 1.561
H14 0.447 0.220 2.057
H15 0.579 1.448 0.755
H16 -2.423 0.499 -1.040
H17 -1.095 -0.275 -3.002
H18 0.302 -0.740 -1.890

Bonds of each atom but hydrogen, with their lengths:
O1: N2 1.396, H13 0.960
N2: O1 1.396, C3 1.280
C3: N2 1.280, C4 1.492, C10 1.484
C4: C3 1.492, O5 1.442, H14 1.088, H15 1.089
O5: C4 1.442, C6 1.339
C6: O5 1.339, F7 1.338, F8 1.336, F9 1.320
F7: C6 1.338
F8: C6 1.336
F9: C6 1.320
C10: C3 1.484, C11 1.469, O12 1.428, H16 1.081
C11: C10 1.469, O12 1.427, H17 1.081, H18 1.080
O12: C10 1.428, C11 1.427

Double bond: N2=C3

SMILES: O/N=C(/COC(F)(F)F)[C@@H]1CO1